# Calculated effects of one substituent (isolated molecules, 298.15 K, ±2 kJ/mol)

## Bond dissociation enthalpy

| substituent | molecule | product | bond dissociation enthalpy (kJ/mol) |
| --- | --- | --- | --- |
| ethynyl | C#CCC#CCC=C | C#C[CH2] + [C]#CCC=C | 463.5 |
| phenyl | C=CCC#CCc1ccccc1 | [C]#CCC=C + [CH2]c1ccccc1 | 469.2 |
| cyano | C=CCC#CCC#N | [C]#CCC=C + [CH2]C#N | 478.2 |
| dimethylamino | C=CCC#CCN(C)C | [C]#CCC=C + [CH2]N(C)C | 485.7 |
| acetamido | C=CCC#CCNC(C)=O | [C]#CCC=C + [CH2]NC(C)=O | 486.9 |
| amino | C=CCC#CCN | [C]#CCC=C + [CH2]N | 487.4 |
| formyl | C=CCC#CCC=O | [C]#CCC=C + [CH2]C=O | 487.5 |
| methylthio | C=CCC#CCSC | [C]#CCC=C + [CH2]SC | 487.5 |
| acetyl | C=CCC#CCC(C)=O | [C]#CCC=C + [CH2]C(C)=O | 494.4 |
| carboxy | C=CCC#CCC(=O)O | [C]#CCC=C + [CH2]C(=O)O | 498.7 |
| methoxycarbonyl | C=CCC#CCC(=O)OC | [C]#CCC=C + [CH2]C(=O)OC | 499.4 |
| chloro | C=CCC#CCCl | [C]#CCC=C + [CH2]Cl | 503.3 |
| nitro | C=CCC#CC[N+](=O)[O-] | [C]#CCC=C + [CH2][N+](=O)[O-] | 509.0 |
| cyclopropyl | C=CCC#CCC1CC1 | [C]#CCC=C + [CH2]C1CC1 | 511.0 |
| bromo | C=CCC#CCBr | [C]#CCC=C + [CH2]Br | 511.4 |
| ethyl | C=CCC#CCCC | [C]#CCC=C + [CH2]CC | 522.4 |
| isopropyl | C=CCC#CCC(C)C | [C]#CCC=C + [CH2]C(C)C | 525.1 |
| aminomethyl | C=CCC#CCCN | [C]#CCC=C + [CH2]CN | 526.6 |
| benzyl | C=CCC#CCCc1ccccc1 | [C]#CCC=C + [CH2]Cc1ccccc1 | 527.1 |
| methylsulfonyl | C=CCC#CCS(C)(=O)=O | [C]#CCC=C + [CH2]S(C)(=O)=O | 531.4 |

| substituent | molecule | product | bond dissociation enthalpy (kJ/mol) |
| --- | --- | --- | --- |
| isopropyl | CC(C)COC(=O)c1cccc(C=O)c1 | CC(C)COC(=O)c1cc[c]c(C=O)c1 + [H] | 475.3 |
| tert-butyl | CC(C)(C)COC(=O)c1cccc(C=O)c1 | CC(C)(C)COC(=O)c1cc[c]c(C=O)c1 + [H] | 475.3 |
| bromo | O=Cc1cccc(C(=O)OCBr)c1 | O=Cc1[c]ccc(C(=O)OCBr)c1 + [H] | 475.3 |
| ethyl | CCCOC(=O)c1cccc(C=O)c1 | CCCOC(=O)c1cc[c]c(C=O)c1 + [H] | 475.6 |
| carbamoyl | NC(=O)COC(=O)c1cccc(C=O)c1 | NC(=O)COC(=O)c1cc[c]c(C=O)c1 + [H] | 475.7 |
| phenyl | O=Cc1cccc(C(=O)OCc2ccccc2)c1 | O=Cc1[c]ccc(C(=O)OCc2ccccc2)c1 + [H] | 475.7 |
| hydroxymethyl | O=Cc1cccc(C(=O)OCCO)c1 | O=Cc1[c]ccc(C(=O)OCCO)c1 + [H] | 475.9 |
| cyclopropyl | O=Cc1cccc(C(=O)OCC2CC2)c1 | O=Cc1[c]ccc(C(=O)OCC2CC2)c1 + [H] | 476.0 |
| formyl | O=CCOC(=O)c1cccc(C=O)c1 | O=CCOC(=O)c1cc[c]c(C=O)c1 + [H] | 476.0 |
| H | COC(=O)c1cccc(C=O)c1 | COC(=O)c1cc[c]c(C=O)c1 + [H] | 476.0 |
| vinyl | C=CCOC(=O)c1cccc(C=O)c1 | C=CCOC(=O)c1cc[c]c(C=O)c1 + [H] | 476.0 |
| dimethylamino | CN(C)COC(=O)c1cccc(C=O)c1 | CN(C)COC(=O)c1cc[c]c(C=O)c1 + [H] | 476.2 |
| methylthio | CSCOC(=O)c1cccc(C=O)c1 | CSCOC(=O)c1cc[c]c(C=O)c1 + [H] | 476.7 |
| methyl | CCOC(=O)c1cccc(C=O)c1 | CCOC(=O)c1cc[c]c(C=O)c1 + [H] | 476.7 |
| ethynyl | C#CCOC(=O)c1cccc(C=O)c1 | C#CCOC(=O)c1cc[c]c(C=O)c1 + [H] | 476.7 |
| cyano | N#CCOC(=O)c1cccc(C=O)c1 | N#CCOC(=O)c1cc[c]c(C=O)c1 + [H] | 477.1 |
| trifluoromethyl | O=Cc1cccc(C(=O)OCC(F)(F)F)c1 | O=Cc1[c]ccc(C(=O)OCC(F)(F)F)c1 + [H] | 477.3 |
| methylsulfonyl | CS(=O)(=O)COC(=O)c1cccc(C=O)c1 | CS(=O)(=O)COC(=O)c1cc[c]c(C=O)c1 + [H] | 477.4 |
| acetoxy | CC(=O)OCOC(=O)c1cccc(C=O)c1 | CC(=O)OCOC(=O)c1cc[c]c(C=O)c1 + [H] | 477.7 |
| acetamido | CC(=O)NCOC(=O)c1cccc(C=O)c1 | CC(=O)NCOC(=O)c1cc[c]c(C=O)c1 + [H] | 481.8 |

## Deprotonation enthalpy

| substituent | molecule | product | deprotonation enthalpy (kJ/mol) |
| --- | --- | --- | --- |
| carboxy | O=C(O)CNC(=O)OCC(=O)O | O=C(O)C[N-]C(=O)OCC(=O)O | 1366.7 |
| methylsulfonyl | CS(=O)(=O)COC(=O)NCC(=O)O | CS(=O)(=O)COC(=O)[N-]CC(=O)O | 1371.6 |
| carbamoyl | NC(=O)COC(=O)NCC(=O)O | NC(=O)COC(=O)[N-]CC(=O)O | 1391.4 |
| bromo | O=C(O)CNC(=O)OCBr | O=C(O)C[N-]C(=O)OCBr | 1392.4 |
| hydroxymethyl | O=C(O)CNC(=O)OCCO | O=C(O)C[N-]C(=O)OCCO | 1394.5 |
| chloro | O=C(O)CNC(=O)OCCl | O=C(O)C[N-]C(=O)OCCl | 1396.9 |
| formyl | O=CCOC(=O)NCC(=O)O | O=CCOC(=O)[N-]CC(=O)O | 1398.6 |
| hydroxy | O=C(O)CNC(=O)OCO | O=C(O)C[N-]C(=O)OCO | 1400.1 |
| trifluoromethyl | O=C(O)CNC(=O)OCC(F)(F)F | O=C(O)C[N-]C(=O)OCC(F)(F)F | 1401.1 |
| mercapto | O=C(O)CNC(=O)OCS | O=C(O)C[N-]C(=O)OCS | 1402.4 |
| aminomethyl | NCCOC(=O)NCC(=O)O | NCCOC(=O)[N-]CC(=O)O | 1411.9 |
| acetyl | CC(=O)COC(=O)NCC(=O)O | CC(=O)COC(=O)[N-]CC(=O)O | 1417.8 |
| phenyl | O=C(O)CNC(=O)OCc1ccccc1 | O=C(O)C[N-]C(=O)OCc1ccccc1 | 1419.6 |
| methoxycarbonyl | COC(=O)COC(=O)NCC(=O)O | COC(=O)COC(=O)[N-]CC(=O)O | 1420.0 |
| dimethylamino | CN(C)COC(=O)NCC(=O)O | CN(C)COC(=O)[N-]CC(=O)O | 1420.2 |
| vinyl | C=CCOC(=O)NCC(=O)O | C=CCOC(=O)[N-]CC(=O)O | 1422.9 |
| ethyl | CCCOC(=O)NCC(=O)O | CCCOC(=O)[N-]CC(=O)O | 1423.9 |
| H | COC(=O)NCC(=O)O | COC(=O)[N-]CC(=O)O | 1424.0 |
| methyl | CCOC(=O)NCC(=O)O | CCOC(=O)[N-]CC(=O)O | 1431.2 |
| cyclopropyl | O=C(O)CNC(=O)OCC1CC1 | O=C(O)C[N-]C(=O)OCC1CC1 | 1431.2 |